Computed conformers (gas phase, atoms numbered as in the SMILES, hydrogens last, ±0.004 eV)

**CC[C@@](C)(CCO)[C@@]12C[C@H](P(C)C)C[C@@H]1C[C@@H]2C(=O)OC**

conformer,shape,ΔE (eV)
1,C1-C2-C3-C4 -59°; C2-C3-C5-C6 50°; C3-C5-C6-O7 77°; C5-C6-O7-H34 44°; C2-C3-C8-C9 -45°; hydrogen bond O7-H···O19 1.95 Å,0.000
2,C1-C2-C3-C4 -59°; C2-C3-C5-C6 66°; C3-C5-C6-O7 -63°; C5-C6-O7-H34 -169°; C2-C3-C8-C9 -47°,0.099
3,C1-C2-C3-C4 -61°; C2-C3-C5-C6 51°; C3-C5-C6-O7 168°; C5-C6-O7-H34 57°; C2-C3-C8-C9 -171°,0.119
4,C1-C2-C3-C4 -61°; C2-C3-C5-C6 51°; C3-C5-C6-O7 178°; C5-C6-O7-H34 -54°; C2-C3-C8-C9 -170°,0.133
5,C1-C2-C3-C4 -31°; C2-C3-C5-C6 -54°; C3-C5-C6-O7 -176°; C5-C6-O7-H34 -178°; C2-C3-C8-C9 -167°,0.148

**CC[C@@](C)(CCO)[C@@]12C[C@H](P(C)C)C[C@H]1C[C@@H]2C(=O)OC**

conformer,shape,ΔE (eV)
1,C1-C2-C3-C4 70°; C2-C3-C5-C6 -67°; C3-C5-C6-O7 172°; C5-C6-O7-H34 176°; C2-C3-C8-C9 89°,0.000
2,C1-C2-C3-C4 -44°; C2-C3-C5-C6 -167°; C3-C5-C6-O7 179°; C5-C6-O7-H34 63°; C2-C3-C8-C9 79°,0.002
3,C1-C2-C3-C4 -55°; C2-C3-C5-C6 -118°; C3-C5-C6-O7 74°; C5-C6-O7-H34 178°; C2-C3-C8-C9 -40°,0.058
4,C1-C2-C3-C4 -53°; C2-C3-C5-C6 40°; C3-C5-C6-O7 -169°; C5-C6-O7-H34 -62°; C2-C3-C8-C9 80°,0.109
5,C1-C2-C3-C4 70°; C2-C3-C5-C6 37°; C3-C5-C6-O7 -86°; C5-C6-O7-H34 179°; C2-C3-C8-C9 91°,0.132

**CC[C@@](C)(CCl)[C@@H]1CC[C@@H]([C@@H](O)CN)C1**

conformer,shape,ΔE (eV)
1,C1-C2-C3-C4 -66°; C2-C3-C5-Cl6 59°; C2-C3-C7-C8 -175°; C9-C10-C11-O12 176°; C10-C11-O12-H33 162°; hydrogen bond O12-H···N14 2.15 Å,0.000
2,C1-C2-C3-C4 -178°; C2-C3-C5-Cl6 -56°; C2-C3-C7-C8 177°; C9-C10-C11-O12 164°; C10-C11-O12-H33 160°; hydrogen bond O12-H···N14 2.15 Å,0.042
3,C1-C2-C3-C4 62°; C2-C3-C5-Cl6 -64°; C2-C3-C7-C8 -54°; C9-C10-C11-O12 177°; C10-C11-O12-H33 161°; hydrogen bond O12-H···N14 2.14 Å,0.058
4,C1-C2-C3-C4 177°; C2-C3-C5-Cl6 76°; C2-C3-C7-C8 178°; C9-C10-C11-O12 178°; C10-C11-O12-H33 84°; hydrogen bond O12-H···N14 2.20 Å,0.112
5,C1-C2-C3-C4 -64°; C2-C3-C5-Cl6 60°; C2-C3-C7-C8 -174°; C9-C10-C11-O12 66°; C10-C11-O12-H33 -65°,0.112

**CC[C@@](C)(CCl)[C@@H]1CC[C@@H]([C@H](O)CN)C1**

conformer,shape,ΔE (eV)
1,C1-C2-C3-C4 -177°; C2-C3-C5-Cl6 -54°; C2-C3-C7-C8 174°; C9-C10-C11-O12 -171°; C10-C11-O12-H33 -164°; hydrogen bond O12-H···N14 2.15 Å,0.000
2,C1-C2-C3-C4 -50°; C2-C3-C5-Cl6 178°; C2-C3-C7-C8 59°; C9-C10-C11-O12 -55°; C10-C11-O12-H33 -161°; hydrogen bond O12-H···N14 2.15 Å,0.022
3,C1-C2-C3-C4 176°; C2-C3-C5-Cl6 77°; C2-C3-C7-C8 178°; C9-C10-C11-O12 -170°; C10-C11-O12-H33 -164°; hydrogen bond O12-H···N14 2.15 Å,0.060
4,C1-C2-C3-C4 174°; C2-C3-C5-Cl6 74°; C2-C3-C7-C8 180°; C9-C10-C11-O12 -55°; C10-C11-O12-H33 -86°; hydrogen bond O12-H···N14 2.19 Å,0.070
5,C1-C2-C3-C4 68°; C2-C3-C5-Cl6 -178°; C2-C3-C7-C8 76°; C9-C10-C11-O12 -67°; C10-C11-O12-H33 -82°; hydrogen bond O12-H···N14 2.25 Å,0.106

**CC[C@@](C)(CCl)[C@@H]1CC[C@H]([C@H](O)CN)C1**

conformer,shape,ΔE (eV)
1,C1-C2-C3-C4 -178°; C2-C3-C5-Cl6 -55°; C2-C3-C7-C8 178°; C9-C10-C11-O12 -59°; C10-C11-O12-H33 -162°; hydrogen bond O12-H···N14 2.17 Å,0.000
2,C1-C2-C3-C4 -59°; C2-C3-C5-Cl6 60°; C2-C3-C7-C8 -44°; C9-C10-C11-O12 -178°; C10-C11-O12-H33 -161°; hydrogen bond O12-H···N14 2.15 Å,0.062
3,C1-C2-C3-C4 -59°; C2-C3-C5-Cl6 62°; C2-C3-C7-C8 -46°; C9-C10-C11-O12 -176°; C10-C11-O12-H33 -161°; hydrogen bond O12-H···N14 2.15 Å,0.066
4,C1-C2-C3-C4 -179°; C2-C3-C5-Cl6 -169°; C2-C3-C7-C8 167°; C9-C10-C11-O12 -59°; C10-C11-O12-H33 -162°; hydrogen bond O12-H···N14 2.16 Å,0.070
5,C1-C2-C3-C4 173°; C2-C3-C5-Cl6 -177°; C2-C3-C7-C8 46°; C9-C10-C11-O12 -176°; C10-C11-O12-H33 -161°; hydrogen bond O12-H···N14 2.15 Å,0.091

**CC[C@@](C)(CNC(=O)Nc1cn(C(N)=O)cn1)Cc1ccccc1**

conformer,shape,ΔE (eV)
1,C1-C2-C3-C4 60°; C2-C3-C5-N6 60°; C3-C5-N6-C7 -103°; C5-N6-C7-O8 0°; N6-C7-N9-C10 3°; hydrogen bond N6-H···N17 1.95 Å,0.000
2,C1-C2-C3-C4 -174°; C2-C3-C5-N6 -173°; C3-C5-N6-C7 98°; C5-N6-C7-O8 2°; N6-C7-N9-C10 -180°,0.040
3,C1-C2-C3-C4 -172°; C2-C3-C5-N6 -160°; C3-C5-N6-C7 93°; C5-N6-C7-O8 8°; N6-C7-N9-C10 -7°,0.047
4,C1-C2-C3-C4 60°; C2-C3-C5-N6 62°; C3-C5-N6-C7 168°; C5-N6-C7-O8 5°; N6-C7-N9-C10 9°; hydrogen bond N6-H···N17 1.94 Å,0.069
5,C1-C2-C3-C4 38°; C2-C3-C5-N6 -66°; C3-C5-N6-C7 112°; C5-N6-C7-O8 -4°; N6-C7-N9-C10 -180°,0.091